## Calculated geometry of Cc1nc(C=O)c(CNc2cc[nH]c2)cc1O[C@@H](C)S, C14H17N3O2S (isolated molecules, Å, at the energy minimum)

Rotational constants (GHz): 0.326, 0.306, 0.176

37
Cc1nc(C=O)c(CNc2cc[nH]c2)cc1O[C@@H](C)S C14H17N3O2S
C 1.667 1.307 -1.675
C 2.489 2.202 -2.571
C 0.660 -2.245 1.355
C -2.455 0.720 1.055
C 1.078 -3.743 -0.284
C -1.709 -0.231 0.357
H -3.034 -1.859 -0.016
H 3.081 -4.267 0.538
H 0.285 -1.480 2.010
H -2.076 -2.042 1.429
H 1.151 0.546 -2.262
H -4.085 1.282 2.356
C -2.034 -1.709 0.387
H -1.536 -3.311 -0.785
H 3.477 1.408 -0.185
H 0.974 -4.357 -1.162
H 1.837 2.706 -3.283
C 0.125 -2.813 0.220
N 1.903 -2.806 1.545
S 2.685 0.373 -0.490
N -1.096 -2.492 -0.397
H 2.999 2.957 -1.975
H 2.533 -2.559 2.283
C -3.649 0.398 1.864
C -0.317 1.580 -0.369
H -0.031 -0.492 -0.922
C -0.811 3.936 0.381
C -1.123 2.473 0.364
N -2.165 2.035 1.050
H 3.228 1.615 -3.110
O -4.133 -0.708 1.989
C -0.617 0.230 -0.376
O 0.721 2.150 -1.036
H -1.558 4.451 0.977
H -0.803 4.344 -0.629
H 0.178 4.114 0.804
C 2.160 -3.713 0.562